Computed enthalpies of homolysis (isolated molecules, 298.15 K, some bonds left out, from a machine-learned potential, ±0.5 kcal/mol)

CC(=O)C=CCF:

{"bond": "C-H", "radicals_formed": "CC(=O)C=C[CH]F + [H] (hydrogen atom)", "enthalpy_of_homolysis_kcal_per_mol": 81.0}
{"bond": "C-C", "radicals_formed": "[CH3] (methyl radical) + O=[C]C=CCF", "enthalpy_of_homolysis_kcal_per_mol": 84.6}
{"bond": "C-F", "radicals_formed": "[CH2]C=CC(C)=O + [F] (fluorine atom)", "enthalpy_of_homolysis_kcal_per_mol": 94.4}
{"bond": "C-H", "radicals_formed": "[CH2]C(=O)C=CCF + [H] (hydrogen atom)", "enthalpy_of_homolysis_kcal_per_mol": 95.8}
{"bond": "C-C", "radicals_formed": "C[C]=O (acetyl radical) + [CH]=CCF", "enthalpy_of_homolysis_kcal_per_mol": 96.6}
{"bond": "C-C", "radicals_formed": "[CH]=CC(C)=O + [CH2]F", "enthalpy_of_homolysis_kcal_per_mol": 102.1}
{"bond": "C-H", "radicals_formed": "CC(=O)C=[C]CF + [H] (hydrogen atom)", "enthalpy_of_homolysis_kcal_per_mol": 110.0}
{"bond": "C-H", "radicals_formed": "CC(=O)[C]=CCF + [H] (hydrogen atom)", "enthalpy_of_homolysis_kcal_per_mol": 111.4}

CC(=O)NCC(=O)OCO:

{"bond": "C-H", "radicals_formed": "CC(=O)N[CH]C(=O)OCO + [H] (hydrogen atom)", "enthalpy_of_homolysis_kcal_per_mol": 83.6}
{"bond": "C-C", "radicals_formed": "[CH2]NC(C)=O + O=[C]OCO", "enthalpy_of_homolysis_kcal_per_mol": 87.9}
{"bond": "C-C", "radicals_formed": "[CH3] (methyl radical) + O=[C]NCC(=O)OCO", "enthalpy_of_homolysis_kcal_per_mol": 89.3}
{"bond": "C-N", "radicals_formed": "CC([NH])=O + [CH2]C(=O)OCO", "enthalpy_of_homolysis_kcal_per_mol": 91.6}
{"bond": "C-O", "radicals_formed": "CC(=O)NCC([O])=O + [CH2]O", "enthalpy_of_homolysis_kcal_per_mol": 94.8}
{"bond": "C-N", "radicals_formed": "C[C]=O (acetyl radical) + [NH]CC(=O)OCO", "enthalpy_of_homolysis_kcal_per_mol": 96.6}
{"bond": "C-H", "radicals_formed": "CC(=O)NCC(=O)O[CH]O + [H] (hydrogen atom)", "enthalpy_of_homolysis_kcal_per_mol": 98.5}
{"bond": "C-H", "radicals_formed": "[CH2]C(=O)NCC(=O)OCO + [H] (hydrogen atom)", "enthalpy_of_homolysis_kcal_per_mol": 98.6}
{"bond": "C-O", "radicals_formed": "CC(=O)NC[C]=O + [O]CO", "enthalpy_of_homolysis_kcal_per_mol": 100.3}
{"bond": "C-O", "radicals_formed": "[CH2]OC(=O)CNC(C)=O + [OH] (hydroxyl radical)", "enthalpy_of_homolysis_kcal_per_mol": 100.7}
{"bond": "O-H", "radicals_formed": "CC(=O)NCC(=O)OC[O] + [H] (hydrogen atom)", "enthalpy_of_homolysis_kcal_per_mol": 107.3}
{"bond": "N-H", "radicals_formed": "CC(=O)[N]CC(=O)OCO + [H] (hydrogen atom)", "enthalpy_of_homolysis_kcal_per_mol": 108.7}

OCCc1ccsc1:

{"bond": "C-C", "radicals_formed": "[CH2]O + [CH2]c1ccsc1", "enthalpy_of_homolysis_kcal_per_mol": 75.6}
{"bond": "C-H", "radicals_formed": "OC[CH]c1ccsc1 + [H] (hydrogen atom)", "enthalpy_of_homolysis_kcal_per_mol": 89.3}
{"bond": "C-O", "radicals_formed": "[OH] (hydroxyl radical) + [CH2]Cc1ccsc1", "enthalpy_of_homolysis_kcal_per_mol": 95.2}
{"bond": "C-H", "radicals_formed": "O[CH]Cc1ccsc1 + [H] (hydrogen atom)", "enthalpy_of_homolysis_kcal_per_mol": 95.7}
{"bond": "O-H", "radicals_formed": "[O]CCc1ccsc1 + [H] (hydrogen atom)", "enthalpy_of_homolysis_kcal_per_mol": 105.7}
{"bond": "C-C", "radicals_formed": "[CH2]CO + [c]1ccsc1", "enthalpy_of_homolysis_kcal_per_mol": 106.5}
{"bond": "C-H", "radicals_formed": "OCCc1[c]csc1 + [H] (hydrogen atom)", "enthalpy_of_homolysis_kcal_per_mol": 115.3}
{"bond": "C-H", "radicals_formed": "OCCc1c[c]sc1 + [H] (hydrogen atom)", "enthalpy_of_homolysis_kcal_per_mol": 117.7}
{"bond": "C-H", "radicals_formed": "OCCc1[c]scc1 + [H] (hydrogen atom)", "enthalpy_of_homolysis_kcal_per_mol": 117.8}

NC(=O)C1(NO)CC1O:

{"bond": "N-O", "radicals_formed": "[NH]C1(C(N)=O)CC1O + [OH] (hydroxyl radical)", "enthalpy_of_homolysis_kcal_per_mol": 55.1}
{"bond": "O-H", "radicals_formed": "NC(=O)C1(N[O])CC1O + [H] (hydrogen atom)", "enthalpy_of_homolysis_kcal_per_mol": 76.7}
{"bond": "C-N", "radicals_formed": "NC(=O)[C]1CC1O + [NH]O", "enthalpy_of_homolysis_kcal_per_mol": 80.3}
{"bond": "N-H", "radicals_formed": "NC(=O)C1([N]O)CC1O + [H] (hydrogen atom)", "enthalpy_of_homolysis_kcal_per_mol": 82.9}
{"bond": "C-C", "radicals_formed": "N[C]=O + ON[C]1CC1O", "enthalpy_of_homolysis_kcal_per_mol": 96.6}
{"bond": "C-N", "radicals_formed": "[NH2] (amino radical) + O=[C]C1(NO)CC1O", "enthalpy_of_homolysis_kcal_per_mol": 102.5}
{"bond": "C-O", "radicals_formed": "NC(=O)C1(NO)[CH]C1 + [OH] (hydroxyl radical)", "enthalpy_of_homolysis_kcal_per_mol": 105.7}
{"bond": "C-H", "radicals_formed": "NC(=O)C1(NO)C[C]1O + [H] (hydrogen atom)", "enthalpy_of_homolysis_kcal_per_mol": 106.2}
{"bond": "C-H", "radicals_formed": "NC(=O)C1(NO)[CH]C1O + [H] (hydrogen atom)", "enthalpy_of_homolysis_kcal_per_mol": 109.6}
{"bond": "N-H", "radicals_formed": "[NH]C(=O)C1(NO)CC1O + [H] (hydrogen atom)", "enthalpy_of_homolysis_kcal_per_mol": 114.4}